# Conformers, computed (isolated molecules, atoms numbered as in the SMILES, hydrogens last, from a machine-learned potential, ±0.004 eV)

## CS[C@@H]1OCC[C@H]1CC[C@@H](CCO)c1ccccc1NO

conformer	shape	energy above the lowest (eV)
1	C1-S2-C3-O4 -58°; C6-C7-C8-C9 71°; C7-C8-C9-C10 -72°; C8-C9-C10-C11 -178°; C9-C10-C11-C12 -178°; hydrogen bond N20-H···O13 1.97 Å	0.000
2	C1-S2-C3-O4 -162°; C6-C7-C8-C9 -167°; C7-C8-C9-C10 78°; C8-C9-C10-C11 81°; C9-C10-C11-C12 -175°	0.134
3	C1-S2-C3-O4 -63°; C6-C7-C8-C9 -64°; C7-C8-C9-C10 -177°; C8-C9-C10-C11 -174°; C9-C10-C11-C12 -54°	0.174
4	C1-S2-C3-O4 -62°; C6-C7-C8-C9 -176°; C7-C8-C9-C10 178°; C8-C9-C10-C11 168°; C9-C10-C11-C12 41°	0.245
5	C1-S2-C3-O4 -167°; C6-C7-C8-C9 -174°; C7-C8-C9-C10 179°; C8-C9-C10-C11 175°; C9-C10-C11-C12 -174°	0.287

## CS[C@@H]1OCC[C@H]1CC[C@H](CCO)c1ccccc1NO

conformer	shape	energy above the lowest (eV)
1	C1-S2-C3-O4 -68°; C6-C7-C8-C9 175°; C7-C8-C9-C10 45°; C8-C9-C10-C11 172°; C9-C10-C11-C12 177°	0.000
2	C1-S2-C3-O4 -63°; C6-C7-C8-C9 -65°; C7-C8-C9-C10 175°; C8-C9-C10-C11 -177°; C9-C10-C11-C12 178°; hydrogen bond N20-H···O13 2.04 Å	0.077
3	C1-S2-C3-O4 -63°; C6-C7-C8-C9 -64°; C7-C8-C9-C10 -179°; C8-C9-C10-C11 -175°; C9-C10-C11-C12 179°; hydrogen bond N20-H···O13 2.10 Å	0.199
4	C1-S2-C3-O4 56°; C6-C7-C8-C9 -65°; C7-C8-C9-C10 -174°; C8-C9-C10-C11 64°; C9-C10-C11-C12 173°	0.322
5	C1-S2-C3-O4 -169°; C6-C7-C8-C9 -180°; C7-C8-C9-C10 57°; C8-C9-C10-C11 176°; C9-C10-C11-C12 169°	0.361

## CC/C(O)=C\C(C)=O

conformer	shape	energy above the lowest (eV)
1	C1-C2-C3-O4 90°; C2-C3-O4-H14 -177°; C3-C5-C6-C7 -172°	0.000
2	C1-C2-C3-O4 91°; C2-C3-O4-H14 4°; C3-C5-C6-C7 -174°	0.038
3	C1-C2-C3-O4 -77°; C2-C3-O4-H14 177°; C3-C5-C6-C7 -4°	0.116

## C=CCCC[C@@H](Cl)c1ccc(Cl)cc1

conformer	shape	energy above the lowest (eV)
1	C1-C2-C3-C4 -124°; C2-C3-C4-C5 57°; C3-C4-C5-C6 55°; C4-C5-C6-Cl7 58°; C5-C6-C8-C9 106°	0.000
2	C1-C2-C3-C4 122°; C2-C3-C4-C5 -56°; C3-C4-C5-C6 -59°; C4-C5-C6-Cl7 -180°; C5-C6-C8-C9 123°	0.015
3	C1-C2-C3-C4 -117°; C2-C3-C4-C5 65°; C3-C4-C5-C6 -179°; C4-C5-C6-Cl7 176°; C5-C6-C8-C9 117°	0.021
4	C1-C2-C3-C4 -120°; C2-C3-C4-C5 65°; C3-C4-C5-C6 180°; C4-C5-C6-Cl7 64°; C5-C6-C8-C9 118°	0.025
5	C1-C2-C3-C4 119°; C2-C3-C4-C5 -65°; C3-C4-C5-C6 -179°; C4-C5-C6-Cl7 64°; C5-C6-C8-C9 114°	0.026

## C[C@@H](COc1ccccc1)OC(=O)CCF

conformer	shape	energy above the lowest (eV)
1	C1-C2-C3-O4 -62°; C2-C3-O4-C5 -80°; C3-O4-C5-C6 -180°; C1-C2-O11-C12 157°; C2-O11-C12-O13 1°	0.000
2	C1-C2-C3-O4 -63°; C2-C3-O4-C5 -179°; C3-O4-C5-C6 -179°; C1-C2-O11-C12 157°; C2-O11-C12-O13 -1°	0.018
3	C1-C2-C3-O4 -172°; C2-C3-O4-C5 -177°; C3-O4-C5-C6 -2°; C1-C2-O11-C12 84°; C2-O11-C12-O13 -1°	0.032
4	C1-C2-C3-O4 -62°; C2-C3-O4-C5 179°; C3-O4-C5-C6 -178°; C1-C2-O11-C12 154°; C2-O11-C12-O13 2°	0.034
5	C1-C2-C3-O4 54°; C2-C3-O4-C5 177°; C3-O4-C5-C6 -177°; C1-C2-O11-C12 158°; C2-O11-C12-O13 2°	0.037

## COC(=O)[C@@H](c1nocc1CCO)N(C(C)=O)[C@@H](O)C1CCCC1

conformer	shape	energy above the lowest (eV)
1	C1-O2-C3-O4 5°; O2-C3-C5-C6 62°; C3-C5-C6-N7 31°; C9-C10-C11-C12 -93°; C10-C11-C12-O13 63°; hydrogen bond O19-H···O4 2.01 Å	0.000
2	C1-O2-C3-O4 4°; O2-C3-C5-C6 64°; C3-C5-C6-N7 24°; C9-C10-C11-C12 87°; C10-C11-C12-O13 -61°; hydrogen bond O19-H···O4 2.28 Å	0.097
3	C1-O2-C3-O4 -9°; O2-C3-C5-C6 166°; C3-C5-C6-N7 124°; C9-C10-C11-C12 101°; C10-C11-C12-O13 65°; hydrogen bond O19-H···O17 2.19 Å	0.181
4	C1-O2-C3-O4 -4°; O2-C3-C5-C6 -169°; C3-C5-C6-N7 -140°; C9-C10-C11-C12 -36°; C10-C11-C12-O13 -62°; hydrogen bond O19-H···O17 2.07 Å	0.228
5	C1-O2-C3-O4 -5°; O2-C3-C5-C6 -167°; C3-C5-C6-N7 -139°; C9-C10-C11-C12 70°; C10-C11-C12-O13 -177°	0.232